## Computed effects of one substituent (isolated molecules, 298.15 K, machine-learned potential, ±0.5 kcal/mol)

### Bond dissociation enthalpy

substituent      molecule               product                        bond dissociation enthalpy (kcal/mol)
cyano            CSc1cocc1C#N           CSc1[c]occ1C#N + [H]           121.7
methylthio       CSc1cocc1SC            CSc1[c]occ1SC + [H]            119.9
ethyl            CCc1cocc1SC            CCc1co[c]c1SC + [H]            120.1
methoxy          COc1cocc1SC            COc1co[c]c1SC + [H]            120.2
hydroxy          CSc1cocc1O             CSc1[c]occ1O + [H]             117.3
fluoro           CSc1cocc1F             CSc1[c]occ1F + [H]             119.7
trifluoromethyl  CSc1cocc1C(F)(F)F      CSc1[c]occ1C(F)(F)F + [H]      121.4
H                CSc1ccoc1              CSc1[c]occ1 + [H]              120.7
vinyl            C=Cc1cocc1SC           C=Cc1co[c]c1SC + [H]           120.6
ethynyl          C#Cc1cocc1SC           C#Cc1co[c]c1SC + [H]           120.9
bromo            CSc1cocc1Br            CSc1[c]occ1Br + [H]            120.6
tert-butyl       CSc1cocc1C(C)(C)C      CSc1[c]occ1C(C)(C)C + [H]      119.8
isopropyl        CSc1cocc1C(C)C         CSc1[c]occ1C(C)C + [H]         120.0
benzyl           CSc1cocc1Cc1ccccc1     CSc1[c]occ1Cc1ccccc1 + [H]     120.2
methyl           CSc1cocc1C             CSc1[c]occ1C + [H]             119.9
methoxycarbonyl  COC(=O)c1cocc1SC       COC(=O)c1co[c]c1SC + [H]       121.4
nitro            CSc1cocc1[N+](=O)[O-]  CSc1[c]occ1[N+](=O)[O-] + [H]  121.7
formyl           CSc1cocc1C=O           CSc1[c]occ1C=O + [H]           121.3
methylsulfonyl   CSc1cocc1S(C)(=O)=O    CSc1[c]occ1S(C)(=O)=O + [H]    121.2
chloro           CSc1cocc1Cl            CSc1[c]occ1Cl + [H]            120.7

substituent      molecule                     product                             bond dissociation enthalpy (kcal/mol)
cyclopropyl      CC(=O)Nc1ccc(C2CC2)[nH]1     CC(=O)NC1=CC=C(C2CC2)[N]1 + [H]     80.1
H                CC(=O)Nc1ccc[nH]1            CC(=O)NC1=CC=C[N]1 + [H]            85.5
amino            CC(=O)Nc1ccc(N)[nH]1         CC(=O)NC1=CC=C(N)[N]1 + [H]         71.6
bromo            CC(=O)Nc1ccc(Br)[nH]1        CC(=O)NC1=CC=C(Br)[N]1 + [H]        81.2
ethyl            CCc1ccc(NC(C)=O)[nH]1        CCC1=CC=C(NC(C)=O)[N]1 + [H]        82.9
isopropyl        CC(=O)Nc1ccc(C(C)C)[nH]1     CC(=O)NC1=CC=C(C(C)C)[N]1 + [H]     82.9
carboxy          CC(=O)Nc1ccc(C(=O)O)[nH]1    CC(=O)NC1=CC=C(C(=O)O)[N]1 + [H]    90.2
tert-butyl       CC(=O)Nc1ccc(C(C)(C)C)[nH]1  CC(=O)NC1=CC=C(C(C)(C)C)[N]1 + [H]  83.1
mercapto         CC(=O)Nc1ccc(S)[nH]1         CC(=O)NC1=CC=C(S)[N]1 + [H]         80.0
formyl           CC(=O)Nc1ccc(C=O)[nH]1       CC(=O)NC1=CC=C(C=O)[N]1 + [H]       88.7
chloro           CC(=O)Nc1ccc(Cl)[nH]1        CC(=O)NC1=CC=C(Cl)[N]1 + [H]        80.5
methoxycarbonyl  COC(=O)c1ccc(NC(C)=O)[nH]1   COC(=O)C1=CC=C(NC(C)=O)[N]1 + [H]   89.8

### Deprotonation enthalpy

substituent       molecule                       product                           deprotonation enthalpy (kcal/mol)
methyl            COC(=O)C(C)c1ccccc1            COC(=O)[C-](C)c1ccccc1            357.3
acetamido         COC(=O)C(NC(C)=O)c1ccccc1      COC(=O)[C-](NC(C)=O)c1ccccc1      344.1
cyanomethyl       COC(=O)C(CC#N)c1ccccc1         COC(=O)[C-](CC#N)c1ccccc1         344.7
2-thienyl         COC(=O)C(c1ccccc1)c1cccs1      COC(=O)[C-](c1ccccc1)c1cccs1      343.9
trifluoromethoxy  COC(=O)C(OC(F)(F)F)c1ccccc1    COC(=O)[C-](OC(F)(F)F)c1ccccc1    344.2
H                 COC(=O)Cc1ccccc1               COC(=O)[CH-]c1ccccc1              352.7
4-fluorophenyl    COC(=O)C(c1ccccc1)c1ccc(F)cc1  COC(=O)[C-](c1ccccc1)c1ccc(F)cc1  346.0
hydroxy           COC(=O)C(O)c1ccccc1            COC(=O)[C-](O)c1ccccc1            353.5
amino             COC(=O)C(N)c1ccccc1            COC(=O)[C-](N)c1ccccc1            354.8
phenyl            COC(=O)C(c1ccccc1)c1ccccc1     COC(=O)[C-](c1ccccc1)c1ccccc1     353.7